Tautomeric equilibria (calculated, gas phase, 298.15 K, ±2 kJ/mol)

tautomer A: tautomer B, ΔH (A to B) (kJ/mol), ΔG (A to B) (kJ/mol)
CC(=O)c1cc(C(C)C)nc(N)n1: C=C(O)c1cc(C(C)C)[nH]c(=N)n1, 96, 99
CC(=O)c1cc(C(C)C)nc(N)n1: C=C(C)C1=CC(C(C)=O)NC(N)=N1, 120, 120
CC(=O)c1cc(C(C)C)nc(N)n1: C=C(O)c1cc(C(C)C)nc(=N)[nH]1, 121, 122
CC(=O)c1cc(C(C)C)nc(N)n1: CC(=O)C1=CC(=C(C)C)NC(N)=N1, 80, 76
CC(=O)c1cc(C(N)=O)nc(S)n1: C=C(O)c1cc(C(N)=O)[nH]c(=S)n1, 62, 65
CC(=O)c1cc(C(N)=O)nc(S)n1: CC(=O)c1cc(C(N)=O)nc(=S)[nH]1, 19, 20
CC(=O)c1cc(C(N)=O)nc(S)n1: C=C(O)c1cc(C(=N)O)nc(=S)[nH]1, 111, 116
CC(=O)c1cc(C(N)=O)nc(S)n1: C=C(O)c1cc(C(N)=O)nc(=S)[nH]1, 64, 67
CC(=O)c1cc(CO)nc(-c2ccccc2)n1: C=C(O)c1cc(CO)nc(-c2ccccc2)n1, 32, 35
CC(=O)c1cc(Cl)nc(Cl)n1: C=C(O)c1cc(Cl)nc(Cl)n1, 30, 33
CC(=O)c1cc(N(C)C)nc(CN)n1: C=C(O)c1cc(N(C)C)nc(CN)n1, 32, 36
CC(=O)c1cc(N)nc(-c2ccccc2)n1: C=C(O)c1cc(=N)nc(-c2ccccc2)[nH]1, 124, 126
CC(=O)c1cc(N)nc(-c2ccccc2)n1: CC(=O)c1cc(=N)[nH]c(-c2ccccc2)n1, 58, 58
CC(=O)c1cc(N)nc(-c2ccccc2)n1: C=C(O)c1cc(=N)[nH]c(-c2ccccc2)n1, 94, 97
CC(=O)c1cc(N)nc(-c2ccccc2)n1: C=C(O)c1cc(N)nc(-c2ccccc2)n1, 33, 36
CC(=O)c1cc(O)nc(Cl)n1: C=C(O)c1cc(=O)[nH]c(Cl)n1, 39, 41
CC(=O)c1cc(O)nc(Cl)n1: CC(=O)C1=NC(Cl)=NC(=O)C1, 98, 94
CC(=O)c1cc(O)nc(Cl)n1: CC(=O)c1cc(=O)nc(Cl)[nH]1, 24, 22
CC(=O)c1cc(O)nc(Cl)n1: C=C(O)c1cc(=O)nc(Cl)[nH]1, 78, 78
CC(=O)c1cc(S)nc(C=O)n1: CC(=O)C1=NC(C=O)=NC(=S)C1, 113, 112
CC(=O)c1cc(S)nc(C=O)n1: C=C(O)C1=NC(C=O)=NC(=S)C1, 132, 135
CC(=O)c1cc(S)nc(C=O)n1: CC(=O)c1cc(=S)nc(C=O)[nH]1, 16, 18
CC(=O)c1cc(S)nc(C=O)n1: C=C(O)c1cc(=S)[nH]c(C=O)n1, 28, 33
CC(=O)c1cc([N+](=O)[O-])nc(C(=O)O)n1: C=C(O)c1cc([N+](=O)[O-])nc(C(=O)O)n1, 33, 36
CC(=O)c1nc(C=O)cc(CO)n1: C=C(O)c1nc(C=O)cc(CO)n1, 19, 22
CC(=O)c1nc(CN)cc(S(C)(=O)=O)n1: C=C(O)c1nc(CN)cc(S(C)(=O)=O)n1, 20, 24